Effects of one substituent, calculated (isolated molecules, 298.15 K, ±0.02 eV)

**Bond dissociation enthalpy**

substituent	molecule	product	bond dissociation enthalpy (eV)
formyl	CSC1CCN(C=O)C(=O)C1	CS[C]1CCN(C=O)C(=O)C1 + [H]	3.981
amino	CSC1CCN(N)C(=O)C1	CS[C]1CCN(N)C(=O)C1 + [H]	3.999
methoxycarbonyl	COC(=O)N1CCC(SC)CC1=O	COC(=O)N1CC[C](SC)CC1=O + [H]	3.971
methoxy	CON1CCC(SC)CC1=O	CON1CC[C](SC)CC1=O + [H]	4.000
cyano	CSC1CCN(C#N)C(=O)C1	CS[C]1CCN(C#N)C(=O)C1 + [H]	4.016

substituent	molecule	product	bond dissociation enthalpy (eV)
amino	CC(Br)CCN	[CH2]C(C)Br + [CH2]N	3.507
trifluoromethyl	CC(Br)CCC(F)(F)F	[CH2]C(C)Br + [CH2]C(F)(F)F	3.944
carbamoyl	CC(Br)CCC(N)=O	[CH2]C(C)Br + [CH2]C(N)=O	3.729
H	CCC(C)Br	[CH3] + [CH2]C(C)Br	3.812
benzyl	CC(Br)CCCc1ccccc1	[CH2]C(C)Br + [CH2]Cc1ccccc1	3.833

**Hydrogenation of the C=O bond with [H][H]**

substituent	molecule	product	reaction enthalpy (eV)
amino	CC(C)(C)c1cccc(C(=O)CN)c1	CC(C)(C)c1cccc(C(O)CN)c1	-0.615
tert-butyl	CC(C)(C)CC(=O)c1cccc(C(C)(C)C)c1	CC(C)(C)CC(O)c1cccc(C(C)(C)C)c1	-0.500
isopropyl	CC(C)CC(=O)c1cccc(C(C)(C)C)c1	CC(C)CC(O)c1cccc(C(C)(C)C)c1	-0.522
vinyl	C=CCC(=O)c1cccc(C(C)(C)C)c1	C=CCC(O)c1cccc(C(C)(C)C)c1	-0.593
H	CC(=O)c1cccc(C(C)(C)C)c1	CC(O)c1cccc(C(C)(C)C)c1	-0.518